Computed reaction enthalpies from bond strengths (gas phase, 298.15 K, bond dissociation enthalpies in kJ/mol, ±2 kJ/mol)

SN1CCC(Cc2ccccc2)C1 + N (ammonia) → NC1CCN(S)C1 + Cc1ccccc1 (toluene)
Broken: C-C in SN1CCC(Cc2ccccc2)C1 317.0, N-H in N (ammonia) 448.6
Formed: C-N in NC1CCN(S)C1 354.7, C-H in Cc1ccccc1 (toluene) 374.7
ΔH = 765.6 - 729.4 = 36.2 kJ/mol

CC(=O)OCNC(=O)C(N)CO + Br (hydrogen bromide) → OCBr + CC(=O)OCNC(=O)CN
Broken: C-C in CC(=O)OCNC(=O)C(N)CO 310.0, Br-H in Br (hydrogen bromide) 364.7
Formed: C-Br in OCBr 287.5, C-H in CC(=O)OCNC(=O)CN 357.9
ΔH = 674.7 - 645.4 = 29.3 kJ/mol